# Isomers, computed (isolated molecules, 298.15 K)

## C7H11NO (±0.8 kJ/mol)

| isomer | ΔH relative to the lowest isomer listed (kJ/mol) |
| --- | --- |
| NC/C=C/C=C/C=C/O | 0.0 |
| NC/C=C/C=C/C=C\O | 1.0 |
| NC/C=C/C=C\C=C\O | 5.4 |
| NC/C=C/C=C\C=C/O | 6.0 |

## C12H15N (±2 kJ/mol)

| isomer | ΔH relative to the lowest isomer listed (kJ/mol) |
| --- | --- |
| C=C(C)CC(=N)Cc1ccccc1 | 0.0 |
| C=C(C)/C(C)=C/c1ccc(N)cc1 | 1.8 |
| C=C(C)/C=C(\C)c1ccc(N)cc1 | 3.6 |
| C=CCCC(=N)c1ccc(C)cc1 | 6.9 |
| C=CCC(=N)CCc1ccccc1 | 14.5 |
| C=CC/C(C)=C\c1ccc(N)cc1 | 15.9 |
| C=CCCC(=N)Cc1ccccc1 | 16.8 |
| N=C(Cc1ccccc1)C1CCC1 | 31.3 |
| C/C(=C/C1CC1)c1ccc(N)cc1 | 42.4 |
| C/C(=C\c1ccncc1)C1CCC1 | 62.0 |
| C#CCC[C@@H](N)c1ccc(C)cc1 | 87.8 |
| CN(C)CC=C=Cc1ccccc1 | 132.3 |

## C5H6Br2O (±0.8 kJ/mol)

| isomer | ΔH relative to the lowest isomer listed (kJ/mol) |
| --- | --- |
| O=C1[C@@H](Br)CC[C@@H]1Br | 0.0 |
| O=C1[C@H](Br)CC[C@@H]1Br | 5.4 |

## C13H12O (±3 kJ/mol)

| isomer | ΔH relative to the lowest isomer listed (kJ/mol) |
| --- | --- |
| CC(=O)c1cccc2ccc(C)cc12 | 0.0 |
| CCc1cccc2ccc(C=O)cc12 | 12.8 |
| CCc1ccc2cccc(C=O)c2c1 | 16.9 |
| C=Cc1cccc2ccc(CO)cc12 | 78.6 |
| Oc1cccc2ccc(C3CC3)cc12 | 85.7 |
| Oc1ccc2cccc(C3CC3)c2c1 | 87.0 |
| C=Cc1ccc2cccc(OC)c2c1 | 95.6 |
| C=C(C)c1ccc(-c2ccccc2)o1 | 106.1 |
| C=Cc1ccc(-c2ccc(C)cc2)o1 | 109.3 |
| C=C(C)c1ccc(-c2ccco2)cc1 | 124.8 |
| C=Cc1ccc(Cc2ccccc2)o1 | 129.4 |
| c1ccc(-c2ccc(C3CC3)o2)cc1 | 155.6 |

## C16H19N3O4S (±1.4 kJ/mol)

| isomer | ΔH relative to the lowest isomer listed (kJ/mol) |
| --- | --- |
| CO[C@@H]1CCC[C@@H](S(=O)(=O)c2nccc(Oc3cccnc3)n2)C1 | 0.0 |
| CO[C@@H]1CCC[C@H](S(=O)(=O)c2nccc(Oc3cccnc3)n2)C1 | 1.8 |

## C10H19NO (±0.9 kJ/mol)

| isomer | ΔH relative to the lowest isomer listed (kJ/mol) |
| --- | --- |
| CC(C)(C)[C@@H]1CCC[C@H](C=O)N1 | 0.0 |
| CC(C)(C)[C@@H]1CCC[C@@H](C=O)N1 | 19.0 |

## C10H15Br2F2NOS (±1.1 kJ/mol)

| isomer | ΔH relative to the lowest isomer listed (kJ/mol) |
| --- | --- |
| CC(F)(F)[C@@H]1C[C@@H](Br)[C@@H]2C[C@@H](NO)[C@]2(S)[C@H]1Br | 0.0 |
| CC(F)(F)[C@@H]1C[C@@H](Br)[C@@H]2C[C@H](NO)[C@@]2(S)[C@@H]1Br | 54.0 |
| CC(F)(F)[C@@H]1C[C@@H](Br)[C@H]2C[C@H](NO)[C@]2(S)[C@@H]1Br | 54.5 |
| CC(F)(F)[C@@H]1C[C@@H](Br)[C@@H]2C[C@@H](NO)[C@@]2(S)[C@@H]1Br | 60.0 |

## C13H13N9O2 (±4 kJ/mol)

| isomer | ΔH relative to the lowest isomer listed (kJ/mol) |
| --- | --- |
| CC(=O)Nc1cc(C)nnc1NC(=O)Nc1nncc2nc[nH]c12 | 0.0 |
| CC(=O)[C@@](C#N)(NC(=O)c1n[nH]c(CN)n1)n1cc(C#N)nc1C | 69.4 |
| CC(=O)NCC(=O)Nc1ccnnc1Cc1nncc2n[nH]nc12 | 175.0 |
| C#C[C@@]1(NC(=O)Nc2nn[nH]n2)c2nc(C=O)ncc2CC[C@H]1N | 237.2 |
| NCc1ncc(N)nc1Cc1ncc(CC(=O)c2nnon2)cn1 | 289.5 |